Conformers, calculated (gas phase, atoms numbered as in the SMILES, hydrogens last, ±0.1 kcal/mol):

Cc1ccc([C@H]2C[N@]2CO)cc1

conformer: shape | ΔE (kcal/mol)
1: C4-C5-C6-C7 128°; C7-N8-C9-O10 87°; N8-C9-O10-H23 54° | 0.00
2: C4-C5-C6-C7 127°; C7-N8-C9-O10 87°; N8-C9-O10-H23 53° | 0.02
3: C4-C5-C6-C7 130°; C7-N8-C9-O10 -154°; N8-C9-O10-H23 -49° | 0.03
4: C4-C5-C6-C7 -50°; C7-N8-C9-O10 -35°; N8-C9-O10-H23 173° | 1.44

Cc1ccc([C@H]2C[N@@]2CO)cc1

1: C4-C5-C6-C7 36°; C7-N8-C9-O10 20°; N8-C9-O10-H23 75° | 0.00
2: C4-C5-C6-C7 -144°; C7-N8-C9-O10 163°; N8-C9-O10-H23 49° | 0.20
3: C4-C5-C6-C7 -153°; C7-N8-C9-O10 -89°; N8-C9-O10-H23 -48° | 0.50
4: C4-C5-C6-C7 -161°; C7-N8-C9-O10 154°; N8-C9-O10-H23 -73° | 0.97

Cc1ccc([C@H]2C[N@]2P(C)C)cc1

1: C4-C5-C6-C7 129°; C7-N8-P9-C10 99° | 0.00
2: C4-C5-C6-C7 -54°; C7-N8-P9-C10 93° | 0.03
3: C4-C5-C6-C7 -50°; C7-N8-P9-C10 -59° | 1.28
4: C4-C5-C6-C7 -59°; C7-N8-P9-C10 84° | 1.57

Cc1ccc([C@H]2C[N@]2[S@@](C)=O)cc1

1: C4-C5-C6-C7 -46°; C7-N8-S9-C10 -154° | 0.00
2: C4-C5-C6-C7 -45°; C7-N8-S9-C10 -154° | 0.00
3: C4-C5-C6-C7 -47°; C7-N8-S9-C10 -153° | 0.02
4: C4-C5-C6-C7 -127°; C7-N8-S9-C10 99° | 5.27

Cc1ccc([C@H]2C[N@@]2[S@@](C)=O)cc1

1: C4-C5-C6-C7 -156°; C7-N8-S9-C10 -103° | 0.00
2: C4-C5-C6-C7 3°; C7-N8-S9-C10 158° | 3.02
3: C4-C5-C6-C7 4°; C7-N8-S9-C10 157° | 3.02
4: C4-C5-C6-C7 40°; C7-N8-S9-C10 37° | 7.97

Cc1ccc([C@H]2CN2c2ccc(C)cc2)cc1

1: C4-C5-C6-C7 127°; C7-N8-C9-C10 53° | 0.00
2: C4-C5-C6-C7 -60°; C7-N8-C9-C10 52° | 0.03
3: C4-C5-C6-C7 -20°; C7-N8-C9-C10 -47° | 1.79
4: C4-C5-C6-C7 -21°; C7-N8-C9-C10 -46° | 1.80
5: C4-C5-C6-C7 130°; C7-N8-C9-C10 -31° | 3.12